Enthalpies of homolysis (computed, gas phase, 298.15 K, ±2 kJ/mol)

**CC#CC1CCC(CC(C)=O)CC1**

bond	radicals formed	enthalpy of homolysis (kJ/mol)
C-C	methyl radical, [CH3] + [C]#CC1CCC(CC(C)=O)CC1	521.4
C-C	[C]#CC + CC(=O)CC1CC[CH]CC1	517.6
C-H	CC#CC1[CH]CC(CC(C)=O)CC1 + hydrogen atom, [H]	418.5
C-H	CC#CC1C[CH]C(CC(C)=O)CC1 + hydrogen atom, [H]	415.1
C-H	CC#CC1CC[C](CC(C)=O)CC1 + hydrogen atom, [H]	409.8
C-H	[CH2]C(=O)CC1CCC(C#CC)CC1 + hydrogen atom, [H]	403.5
C-H	CC#CC1CCC([CH]C(C)=O)CC1 + hydrogen atom, [H]	385.1
C-H	[CH2]C#CC1CCC(CC(C)=O)CC1 + hydrogen atom, [H]	379.1
C-H	CC#C[C]1CCC(CC(C)=O)CC1 + hydrogen atom, [H]	364.9
C-C	CC#CC1CCC(C[C]=O)CC1 + methyl radical, [CH3]	352.9
C-C	[CH2]C1CCC(C#CC)CC1 + acetyl radical, C[C]=O	351.2
C-C	CC#CC1CC[CH]CC1 + [CH2]C(C)=O	351.0

**C#CC=CCOC**

bond	radicals formed	enthalpy of homolysis (kJ/mol)
C-C	[C]#C + [CH]=CCOC	580.4
C-H	[C]#CC=CCOC + hydrogen atom, [H]	544.1
C-H	C#CC=[C]COC + hydrogen atom, [H]	465.6
C-H	C#C[C]=CCOC + hydrogen atom, [H]	426.5
C-C	[CH]=CC#C + [CH2]OC	417.0
C-H	C#CC=CCO[CH2] + hydrogen atom, [H]	404.2
C-O	C#CC=CC[O] + methyl radical, [CH3]	351.7
C-H	C#CC=C[CH]OC + hydrogen atom, [H]	320.3
C-O	C#CC=C[CH2] + methoxy radical, C[O]	277.7

**CC(=O)c1nnc(NO)cc1N(C)C=NOC(N)=O**

bond	radicals formed	enthalpy of homolysis (kJ/mol)
N-H	CC(=O)c1nnc(NO)cc1N(C)C=NOC([NH])=O + hydrogen atom, [H]	478.6
C-H	CC(=O)c1nnc(NO)[c]c1N(C)C=NOC(N)=O + hydrogen atom, [H]	476.8
C-H	CC(=O)c1nnc(NO)cc1N(C)[C]=NOC(N)=O + hydrogen atom, [H]	452.0
C-N	CC(=O)c1nnc(NO)cc1N(C)C=NO[C]=O + amino radical, [NH2]	431.7
C-H	[CH2]C(=O)c1nnc(NO)cc1N(C)C=NOC(N)=O + hydrogen atom, [H]	400.6
C-H	[CH2]N(C=NOC(N)=O)c1cc(NO)nnc1C(C)=O + hydrogen atom, [H]	397.7
C-N	C[N]c1cc(NO)nnc1C(C)=O + [CH]=NOC(N)=O	387.7
C-C	acetyl radical, C[C]=O + CN(C=NOC(N)=O)c1[c]nnc(NO)c1	376.7
C-N	CC(=O)c1nn[c]cc1N(C)C=NOC(N)=O + [NH]O	368.8
C-C	methyl radical, [CH3] + CN(C=NOC(N)=O)c1cc(NO)nnc1[C]=O	367.8
C-N	CC(=O)c1[c]cc(NO)nn1 + C[N]C=NOC(N)=O	364.4
N-H	CC(=O)c1nnc([N]O)cc1N(C)C=NOC(N)=O + hydrogen atom, [H]	340.5
C-O	CC(=O)c1nnc(NO)cc1N(C)C=N[O] + N[C]=O	319.7
O-H	CC(=O)c1nnc(N[O])cc1N(C)C=NOC(N)=O + hydrogen atom, [H]	309.4
C-N	CC(=O)c1nnc(NO)cc1[N]C=NOC(N)=O + methyl radical, [CH3]	304.2
N-O	CC(=O)c1nnc([NH])cc1N(C)C=NOC(N)=O + hydroxyl radical, [OH]	234.6
N-O	CC(=O)c1nnc(NO)cc1N(C)C=[N] + NC([O])=O	228.9

**O=[N+]([O-])c1ccc2cccc(C3CC3)c2c1**

bond	radicals formed	enthalpy of homolysis (kJ/mol)
C-H	O=[N+]([O-])c1[c]cc2cccc(C3CC3)c2c1 + hydrogen atom, [H]	483.7
C-H	O=[N+]([O-])c1[c]c2c(C3CC3)cccc2cc1 + hydrogen atom, [H]	482.1
C-H	O=[N+]([O-])c1ccc2[c]ccc(C3CC3)c2c1 + hydrogen atom, [H]	475.4
C-H	O=[N+]([O-])c1c[c]c2cccc(C3CC3)c2c1 + hydrogen atom, [H]	475.4
C-C	O=[N+]([O-])c1ccc2ccc[c]c2c1 + [CH]1CC1	474.8
C-H	O=[N+]([O-])c1ccc2cc[c]c(C3CC3)c2c1 + hydrogen atom, [H]	472.6
C-H	O=[N+]([O-])c1ccc2c[c]cc(C3CC3)c2c1 + hydrogen atom, [H]	471.9
C-H	O=[N+]([O-])c1ccc2cccc(C3[CH]C3)c2c1 + hydrogen atom, [H]	454.9
C-H	O=[N+]([O-])c1ccc2cccc([C]3CC3)c2c1 + hydrogen atom, [H]	397.2
C-N	O=[N+][O-] + [c]1ccc2cccc(C3CC3)c2c1	310.8

**CS(=O)(=O)c1ccnc(CO)c1**

bond	radicals formed	enthalpy of homolysis (kJ/mol)
C-H	CS(=O)(=O)c1[c]cnc(CO)c1 + hydrogen atom, [H]	483.9
C-H	CS(=O)(=O)c1[c]c(CO)ncc1 + hydrogen atom, [H]	480.5
C-H	CS(=O)(=O)c1c[c]nc(CO)c1 + hydrogen atom, [H]	456.0
O-H	CS(=O)(=O)c1ccnc(C[O])c1 + hydrogen atom, [H]	445.2
C-H	[CH2]S(=O)(=O)c1ccnc(CO)c1 + hydrogen atom, [H]	437.4
C-C	CS(=O)(=O)c1c[c]ncc1 + [CH2]O	410.1
C-O	[CH2]c1cc(S(C)(=O)=O)ccn1 + hydroxyl radical, [OH]	351.7
C-S	C[S](=O)=O + OCc1c[c]ccn1	334.8
C-H	CS(=O)(=O)c1ccnc([CH]O)c1 + hydrogen atom, [H]	329.2
C-S	methyl radical, [CH3] + O=[S](=O)c1ccnc(CO)c1	302.6

**CCCCC(C)C#N**

bond	radicals formed	enthalpy of homolysis (kJ/mol)
C-C	C[CH]CCCC + [C]#N	502.5
C-H	[CH2]C(C#N)CCCC + hydrogen atom, [H]	431.4
C-H	[CH2]CCCC(C)C#N + hydrogen atom, [H]	424.9
C-H	CCC[CH]C(C)C#N + hydrogen atom, [H]	420.0
C-H	CC[CH]CC(C)C#N + hydrogen atom, [H]	416.3
C-H	C[CH]CCC(C)C#N + hydrogen atom, [H]	412.0
C-C	[CH2]CC + [CH2]C(C)C#N	381.0
C-H	CCCC[C](C)C#N + hydrogen atom, [H]	376.9
C-C	methyl radical, [CH3] + [CH2]CCC(C)C#N	375.1
C-C	ethyl radical, [CH2]C + [CH2]CC(C)C#N	372.2
C-C	CCCC[CH]C#N + methyl radical, [CH3]	343.3
C-C	[CH2]CCC + C[CH]C#N	341.6

**SCC=NCCc1ccccc1**

bond	radicals formed	enthalpy of homolysis (kJ/mol)
C-H	SCC=NCCc1cc[c]cc1 + hydrogen atom, [H]	472.8
C-H	SCC=NCCc1[c]cccc1 + hydrogen atom, [H]	472.7
C-H	SCC=NCCc1c[c]ccc1 + hydrogen atom, [H]	470.7
C-C	[CH2]CN=CCS + phenyl radical, [c]1ccccc1	440.8
C-H	SC[C]=NCCc1ccccc1 + hydrogen atom, [H]	414.4
C-H	SCC=NC[CH]c1ccccc1 + hydrogen atom, [H]	381.8
C-H	SCC=N[CH]Cc1ccccc1 + hydrogen atom, [H]	377.5
S-H	[S]CC=NCCc1ccccc1 + hydrogen atom, [H]	369.7
C-C	[CH2]S + [CH]=NCCc1ccccc1	360.4
C-H	S[CH]C=NCCc1ccccc1 + hydrogen atom, [H]	358.8
C-N	[N]=CCS + [CH2]Cc1ccccc1	330.5
C-C	[CH2]N=CCS + benzyl radical, [CH2]c1ccccc1	284.5
C-S	sulfanyl radical, [SH] + [CH2]C=NCCc1ccccc1	272.5

**COC(=O)n1nnc([Si](C)(CNO)CC(=O)OCO)n1**

bond	radicals formed	enthalpy of homolysis (kJ/mol)
C-Si	COC(=O)n1n[c]nn1 + C[Si](CNO)CC(=O)OCO	478.7
O-H	COC(=O)n1nnc([Si](C)(CNO)CC(=O)OC[O])n1 + hydrogen atom, [H]	450.4
C-O	methoxy radical, C[O] + C[Si](CNO)(CC(=O)OCO)c1nnn([C]=O)n1	430.4
C-O	[CH2]OC(=O)C[Si](C)(CNO)c1nnn(C(=O)OC)n1 + hydroxyl radical, [OH]	426.5
C-H	[CH2][Si](CNO)(CC(=O)OCO)c1nnn(C(=O)OC)n1 + hydrogen atom, [H]	426.2
C-H	[CH2]OC(=O)n1nnc([Si](C)(CNO)CC(=O)OCO)n1 + hydrogen atom, [H]	422.4
C-O	COC(=O)n1nnc([Si](C)(C[C]=O)CNO)n1 + [O]CO	419.1
C-H	COC(=O)n1nnc([Si](C)([CH]C(=O)OCO)CNO)n1 + hydrogen atom, [H]	413.9
C-C	[CH2][Si](C)(CNO)c1nnn(C(=O)OC)n1 + O=[C]OCO	406.8
C-H	COC(=O)n1nnc([Si](C)(CNO)CC(=O)O[CH]O)n1 + hydrogen atom, [H]	405.5
C-N	CO[C]=O + C[Si](CNO)(CC(=O)OCO)C1=N[N]N=N1	405.0
C-Si	COC(=O)n1nnc([Si](CNO)CC(=O)OCO)n1 + methyl radical, [CH3]	391.5
C-O	COC(=O)n1nnc([Si](C)(CNO)CC([O])=O)n1 + [CH2]O	390.2
C-O	methyl radical, [CH3] + C[Si](CNO)(CC(=O)OCO)c1nnn(C([O])=O)n1	379.4
C-Si	COC(=O)n1nnc([Si](C)CNO)n1 + [CH2]C(=O)OCO	379.0
C-H	COC(=O)n1nnc([Si](C)([CH]NO)CC(=O)OCO)n1 + hydrogen atom, [H]	366.3
C-Si	COC(=O)n1nnc([Si](C)CC(=O)OCO)n1 + [CH2]NO	355.1
N-H	COC(=O)n1nnc([Si](C)(C[N]O)CC(=O)OCO)n1 + hydrogen atom, [H]	336.4
O-H	COC(=O)n1nnc([Si](C)(CN[O])CC(=O)OCO)n1 + hydrogen atom, [H]	305.4
C-N	[CH2][Si](C)(CC(=O)OCO)c1nnn(C(=O)OC)n1 + [NH]O	274.5
N-O	COC(=O)n1nnc([Si](C)(C[NH])CC(=O)OCO)n1 + hydroxyl radical, [OH]	249.0